# Electron affinities of radicals (calculated, isolated molecules, 298.15 K, from a machine-learned potential, ±3 kJ/mol)

{"radical": "C1=C(C2CC2)[N]N=C1Cc1ccccc1", "anion": "c1ccc(Cc2cc(C3CC3)[n-]n2)cc1", "electron_affinity_kj_per_mol": 270}
{"radical": "C1=C(Cc2ccccc2)[N]N=C1c1ccccc1", "anion": "c1ccc(Cc2cc(-c3ccccc3)n[n-]2)cc1", "electron_affinity_kj_per_mol": 286}